Calculated forces (eV/Å, ±0.009) and positions (Å), distorted molecules. Atoms in the order of the SMILES, hydrogens last

CN(C)[C@@H]1N[C@@H]1c1ccc(N)cc1

Energy above the relaxed shape: 0.426 eV

28
forces, positions
C 0.990 0.057 -2.342 0.801 -1.488 1.808
N 0.318 -0.814 0.615 0.316 -2.013 0.518
C -3.798 0.704 -2.224 0.682 -3.444 0.420
C -0.108 -0.430 0.925 -1.103 -1.884 0.452
N -0.130 0.005 -0.565 -1.732 -1.768 -0.838
C -1.217 0.294 0.180 -1.658 -0.583 0.040
C 0.945 -0.053 -0.827 -0.856 0.604 -0.285
C -0.072 1.641 0.558 -1.274 1.831 0.176
C 0.934 -1.554 -0.873 -0.550 3.017 -0.068
C -0.330 1.184 -0.065 0.626 2.968 -0.846
N -0.325 -1.399 0.712 1.386 4.146 -1.103
C -0.242 -0.319 0.467 1.020 1.743 -1.374
C -0.166 -1.157 0.042 0.310 0.592 -1.087
H -0.074 0.073 0.316 1.885 -1.614 1.788
H -0.145 0.851 0.352 0.569 -0.450 1.815
H -0.678 -0.769 1.514 0.377 -2.002 2.614
H 2.764 -0.247 -0.047 1.693 -3.565 0.384
H 0.829 0.263 1.410 0.216 -3.805 -0.567
H -0.144 -0.312 0.517 0.242 -4.030 1.212
H 0.452 0.355 -0.460 -1.692 -2.490 1.183
H -0.059 -0.024 0.110 -1.005 -1.681 -1.547
H 0.643 -0.384 -0.173 -2.647 -0.291 0.443
H 0.241 -0.271 -0.207 -2.181 1.940 0.778
H -0.482 0.857 0.442 -0.858 3.947 0.319
H 0.136 -0.042 -0.337 1.965 4.112 -1.913
H -0.351 0.430 0.005 0.898 5.005 -1.008
H 0.426 0.175 -0.365 1.915 1.641 -1.948
H -0.354 0.886 0.321 0.692 -0.379 -1.470

FC(F)(F)O/N=C/C=C/[C@@H]1CO1

Energy above the relaxed shape: 0.282 eV

18
forces, positions
F 0.007 0.029 -0.021 -1.216 3.655 2.624
C 0.019 -0.044 0.035 -1.398 2.481 3.209
F -0.006 0.010 0.006 -1.145 2.602 4.500
F -0.003 -0.003 -0.002 -2.670 2.141 3.051
O -0.029 0.041 0.073 -0.544 1.528 2.743
N 0.058 -0.004 0.169 -0.773 1.347 1.356
C -0.696 0.325 -1.268 0.017 0.441 0.923
C 4.656 -3.785 3.369 -0.092 0.128 -0.529
C -1.588 1.605 -0.117 0.744 -0.872 -0.995
C 0.084 -0.116 0.017 0.702 -1.265 -2.410
C -0.007 0.009 -0.031 1.016 -2.640 -2.815
O 0.023 -0.023 -0.025 1.968 -1.596 -2.997
H 0.017 -0.076 -0.197 0.717 -0.057 1.588
H -2.418 1.863 -2.136 -0.741 0.628 -1.096
H -0.130 0.180 0.126 1.455 -1.402 -0.371
H 0.004 -0.010 -0.006 0.053 -0.680 -3.051
H 0.003 -0.002 -0.002 1.272 -3.366 -2.053
H 0.008 0.000 0.010 0.581 -3.031 -3.725

C=CCC[C@@H](C=C)[S@](C)=O

Energy above the relaxed shape: 0.440 eV

24
forces, positions
C -2.096 1.348 2.574 -0.156 -2.538 1.135
C 2.989 -2.533 -1.645 0.307 -2.597 -0.075
C -0.545 0.644 -1.175 0.002 -1.785 -1.259
C -1.580 0.398 -0.910 -0.910 -0.608 -0.956
C 0.652 -0.098 0.427 -0.212 0.520 -0.218
C -0.943 -0.805 1.181 0.685 1.340 -1.104
C 0.611 -0.971 1.163 1.970 1.526 -0.901
S 0.656 1.055 -0.338 -1.502 1.545 0.570
C -0.483 -2.107 0.519 -0.394 2.458 1.691
O -0.417 -0.670 0.485 -2.308 0.667 1.424
H 1.028 -1.101 -0.303 -0.928 -1.755 1.428
H -0.018 0.203 -0.392 0.147 -3.223 1.929
H -1.310 1.248 0.336 1.104 -3.409 -0.283
H 0.599 0.380 0.464 -0.524 -2.423 -2.014
H -0.522 -0.390 0.200 0.941 -1.407 -1.724
H 0.531 -0.568 0.940 -1.339 -0.170 -1.913
H 0.805 0.333 -0.368 -1.805 -0.960 -0.378
H -0.092 -0.061 -0.020 0.379 0.123 0.615
H -0.563 0.737 -1.300 0.193 1.767 -1.920
H -0.217 0.389 -0.387 2.478 1.025 -0.064
H 0.673 0.647 -0.652 2.553 2.083 -1.574
H -0.420 0.728 -0.552 0.098 1.704 2.360
H -0.479 0.448 0.581 -1.029 3.112 2.238
H 1.139 0.747 -0.827 0.294 3.011 1.131